Heats of reaction, computed (gas phase, 298.15 K, ±0.4 to 1 kcal/mol)

| reaction | type | ΔH (kcal/mol) | Gibbs energy of reaction (kcal/mol) | log10 K |
| --- | --- | --- | --- | --- |
| O=C(O)N1CCCOC1 + CO ⇌ COC(=O)N1CCCOC1 + O | esterification with methanol | -4.2 | -3.0 | 2.2 |
| O=C(O)N1CCCOC1 + ClCl ⇌ O=C(O)N1CCC(Cl)OC1 + Cl | chlorination of a saturated carbon | -33.5 | -32.8 | 24.0 |
| O=C(O)N1CCCOC1 + CN ⇌ CNC(=O)N1CCCOC1 + O | condensation of the acid with methylamine | -3.4 | -2.3 | 1.7 |
| O=C(O)N1CCCOC1 + ClCl ⇌ O=C(O)N1COCCC1Cl + Cl | chlorination of a saturated carbon | -31.3 | -30.7 | 22.5 |
| COCC(=O)OCO + O ⇌ COCC(=O)O + OCO | hydrolysis of the C(=O)-O bond | 3.5 | 1.9 | -1.4 |
| COCC(=O)OCO ⇌ COCC(=O)OC=O + [H][H] | loss of hydrogen from the alcohol | 15.0 | 5.5 | -4.0 |
| COCC(=O)OCO + ClCl ⇌ O=C(COCCl)OCO + Cl | chlorination of a saturated carbon | -30.5 | -29.9 | 21.9 |
| COCC(=O)OCO + ClCl ⇌ COCC(=O)OC(O)Cl + Cl | chlorination of a saturated carbon | -29.6 | -28.9 | 21.2 |
| CC(C)(C)CC(N)CC(C)(C)C + C ⇌ CC(C)C + CCC(N)CC(C)(C)C | exchange of groups with methane | 2.5 | -0.1 | 0.1 |
| CC(C)(C)CC(N)CC(C)(C)C + ClCl ⇌ CC(C)(C)CC(N)(Cl)CC(C)(C)C + Cl | chlorination of a saturated carbon | -30.8 | -29.8 | 21.8 |
| CC(C)(C)CC(N)CC(C)(C)C + ClCl ⇌ CC(C)(C)CC(N)CC(C)(C)CCl + Cl | chlorination of a saturated carbon | -30.4 | -29.4 | 21.6 |
| CC(C)(C)CC(N)CC(C)(C)C + C ⇌ CC + CC(C)CC(N)CC(C)(C)C | exchange of groups with methane | 3.0 | 1.2 | -0.9 |
| COC(=O)OCC=O + O ⇌ CO + O=CCOC(=O)O | hydrolysis of the C(=O)-O bond | 4.9 | 3.8 | -2.8 |
| COC(=O)OCC=O + ClCl ⇌ O=CCOC(=O)OCCl + Cl | chlorination of a saturated carbon | -28.0 | -27.2 | 20.0 |
| COC(=O)OCC=O + CN ⇌ CN=CCOC(=O)OC + O | imine formation with methylamine | -5.5 | -4.7 | 3.5 |
| COC(=O)OCC=O + C ⇌ C=O + CCOC(=O)OC | exchange of groups with methane | 6.8 | 5.2 | -3.8 |
| CP(C)CP(C)C1CC1 + ClCl ⇌ CP(C)C(Cl)P(C)C1CC1 + Cl | chlorination of a saturated carbon | -28.5 | -27.7 | 20.3 |
| CP(C)CP(C)C1CC1 + [H][H] ⇌ CC(C)P(C)CP(C)C | opening of the three-membered ring with hydrogen | -35.4 | -27.3 | 20.0 |
| CP(C)CP(C)C1CC1 + ClCl ⇌ CP(CCl)CP(C)C1CC1 + Cl | chlorination of a saturated carbon | -27.4 | -26.7 | 19.6 |
| CP(C)CP(C)C1CC1 + [H][H] ⇌ CCCP(C)CP(C)C | opening of the three-membered ring with hydrogen | -34.9 | -27.2 | 20.0 |
| C#CC=CC=C=O + Cl ⇌ C#CCC(Cl)C=C=O | addition of hydrogen chloride to the C=C bond | -6.4 | 4.0 | -3.0 |
| C#CC=CC=C=O + [H][H] ⇌ C=CC=CC=C=O | hydrogenation of the C#C bond to C=C | -41.0 | -32.1 | 23.5 |
| C#CC=CC=C=O + O ⇌ C#CC(O)CC=C=O | addition of water to the C=C bond | -0.4 | 10.3 | -7.5 |
| C#CC=CC=C=O + Br ⇌ C#CCC(Br)C=C=O | addition of hydrogen bromide to the C=C bond | -8.5 | 2.0 | -1.4 |
| O=C(O)CNCC1CC1 + ClCl ⇌ O=C(O)C(Cl)NCC1CC1 + Cl | chlorination of a saturated carbon | -32.1 | -31.5 | 23.1 |
| O=C(O)CNCC1CC1 + CN ⇌ CNC(=O)CNCC1CC1 + O | condensation of the acid with methylamine | -7.7 | -7.5 | 5.5 |
| O=C(O)CNCC1CC1 ⇌ CNCC1CC1 + O=C=O | loss of carbon dioxide | -5.3 | -16.2 | 11.9 |
| O=C(O)CNCC1CC1 + ClCl ⇌ O=C(O)CNC(Cl)C1CC1 + Cl | chlorination of a saturated carbon | -34.8 | -34.1 | 25.0 |
| CSCNC(=O)C(N)C(C)(C)C + ClCl ⇌ CC(C)(C)C(N)C(=O)NCSCCl + Cl | chlorination of a saturated carbon | -27.2 | -25.8 | 18.9 |
| CSCNC(=O)C(N)C(C)(C)C + C ⇌ CC(N)C(C)(C)C + CSCNC=O | exchange of groups with methane | 10.5 | 7.4 | -5.5 |
| CSCNC(=O)C(N)C(C)(C)C + ClCl ⇌ CSCNC(=O)C(N)C(C)(C)CCl + Cl | chlorination of a saturated carbon | -30.0 | -29.0 | 21.2 |
| CSCNC(=O)C(N)C(C)(C)C + OO ⇌ CS(=O)CNC(=O)C(N)C(C)(C)C + O | oxidation of the sulfur atom with hydrogen peroxide | -52.3 | -50.7 | 37.1 |
| O=C(O)NO + O ⇌ NO + O=C(O)O | hydrolysis of the C(=O)-N bond | 2.4 | 1.7 | -1.3 |
| O=C(O)NO + CN ⇌ CNC(=O)NO + O | condensation of the acid with methylamine | -8.6 | -8.1 | 5.9 |
| O=C(O)NO + CO ⇌ COC(=O)NO + O | esterification with methanol | -4.6 | -3.6 | 2.6 |
| CC(C)C1CCOC1=O + ClCl ⇌ CC(C)C1CC(Cl)OC1=O + Cl | chlorination of a saturated carbon | -31.7 | -31.2 | 22.8 |
| CC(C)C1CCOC1=O + ClCl ⇌ CC(C)C1C(=O)OCC1Cl + Cl | chlorination of a saturated carbon | -28.5 | -27.8 | 20.4 |
| CC(C)C1CCOC1=O + C ⇌ CC1CCOC1=O + CCC | exchange of groups with methane | 4.1 | 2.1 | -1.6 |
| CC(C)C1CCOC1=O + C ⇌ CC + CCC1CCOC1=O | exchange of groups with methane | 4.0 | 2.8 | -2.1 |
| C=CCCC(=O)C(O)c1ccc(C)cc1 + O[N+](=O)[O-] ⇌ C=CCCC(=O)C(O)c1ccc(C)cc1[N+](=O)[O-] + O | nitration of the aromatic ring with nitric acid | -27.3 | -25.9 | 19.0 |
| C=CCCC(=O)C(O)c1ccc(C)cc1 + C ⇌ C=CCCC=O + Cc1ccc(C(C)O)cc1 | exchange of groups with methane | 10.8 | 7.3 | -5.3 |
| C=CCCC(=O)C(O)c1ccc(C)cc1 + C ⇌ C=C + CCCC(=O)C(O)c1ccc(C)cc1 | exchange of groups with methane | 5.3 | 3.7 | -2.7 |
| C=CCCC(=O)C(O)c1ccc(C)cc1 + ClCl ⇌ C=CCCC(=O)C(O)c1ccc(CCl)cc1 + Cl | chlorination of a saturated carbon | -26.6 | -26.1 | 19.1 |
| OB(O)C1(OC(F)(F)F)CC1 + [H][H] ⇌ CC(C)(OC(F)(F)F)B(O)O | opening of the three-membered ring with hydrogen | -35.5 | -27.4 | 20.1 |
| OB(O)C1(OC(F)(F)F)CC1 + [H][H] ⇌ CCC(OC(F)(F)F)B(O)O | opening of the three-membered ring with hydrogen | -31.5 | -24.1 | 17.7 |
| OB(O)C1(OC(F)(F)F)CC1 + ClCl ⇌ OB(O)C1(OC(F)(F)F)CC1Cl + Cl | chlorination of a saturated carbon | -25.0 | -24.5 | 17.9 |